# Geometry, computed (isolated molecules, Å, at the energy minimum)

## N[C@@H]1CCS[C@@H](/C=N/O)C1, C6H12N2OS

Rotational constants (GHz): 1.332, 0.940, 0.690

22
N[C@@H]1CCS[C@@H](/C=N/O)C1
N -2.2510 0.2115 1.3477
C -0.9330 0.0176 0.7476
C 0.1144 0.0969 1.8481
C 1.5166 -0.1787 1.3305
S 2.0680 1.0746 0.1518
C 0.7151 0.9012 -1.0539
C 0.9441 -0.3258 -1.8783
N 0.0717 -1.2503 -1.9394
O 0.5183 -2.2917 -2.7682
C -0.6569 1.0068 -0.3899
H -2.3316 1.1567 1.7046
H -2.9727 0.1071 0.6456
H -0.9173 -0.9919 0.3356
H 0.0871 1.0888 2.3093
H -0.1454 -0.6322 2.6171
H 2.2493 -0.1552 2.1357
H 1.5687 -1.1618 0.8589
H 0.8576 1.7626 -1.7109
H 1.8846 -0.4165 -2.4167
H -0.2097 -2.9154 -2.7286
H -0.7526 2.0200 0.0092
H -1.4252 0.8755 -1.1557

## N[C@@H]1CCS[C@@H](/C=N\O)C1, C6H12N2OS

Rotational constants (GHz): 1.464, 0.924, 0.654

22
N[C@@H]1CCS[C@@H](/C=N\O)C1
N -1.6081 1.6347 -1.1436
C -0.8170 0.8309 -0.2165
C -0.2220 1.7482 0.8414
C 0.5949 0.9833 1.8699
S 2.0180 0.1387 1.1403
C 1.1584 -0.7875 -0.1576
C 0.4108 -1.9572 0.4175
N 0.1024 -3.0263 -0.2078
O 0.5349 -2.9725 -1.5451
C 0.2655 0.1167 -1.0127
H -2.3611 2.0996 -0.6528
H -2.0360 1.0437 -1.8451
H -1.4233 0.0701 0.2984
H 0.3999 2.4965 0.3473
H -1.0322 2.2761 1.3535
H 1.0165 1.6556 2.6154
H -0.0292 0.2595 2.3980
H 1.9517 -1.1823 -0.7924
H 0.0993 -1.9524 1.4542
H 0.2893 -3.8410 -1.8703
H 0.8852 0.8664 -1.5067
H -0.1981 -0.5008 -1.7853